**Electron affinities of radicals (calculated, gas phase, 298.15 K, ±1.9 kJ/mol)**

| radical | anion | electron affinity (kJ/mol) |
| --- | --- | --- |
| [NH]CCCCCC=O | [NH-]CCCCCC=O | 94 |
| [NH]CCCCCCN | [NH-]CCCCCCN | 115 |
| NCCCC[CH]C=O | NCCCC[CH-]C=O | 181 |